**Computed bonds broken and formed (gas phase, 298.15 K, bond dissociation enthalpies in kJ/mol, ±2 kJ/mol)**

Fc1ccc(C2COO2)cc1 + OO → OC1COO1 + Oc1ccc(F)cc1: ΔH -249.9 kJ/mol
  broken: C-C in Fc1ccc(C2COO2)cc1 428.1, O-O in OO 209.5
  formed: C-O in OC1COO1 422.8, C-O in Oc1ccc(F)cc1 464.7